**Calculated conformers (isolated molecules, atoms numbered as in the SMILES, hydrogens last, from a machine-learned potential, ±0.4 kJ/mol)**

CC(=O)N[C@@H]1C=C[C@@H]([N+](=O)[O-])C=C1:

conformer: shape, ΔE (kJ/mol)
- 1: C1-C2-N4-C5 174°; C2-N4-C5-C6 -86°; C7-C8-N9-O10 112°, 0.00
- 2: C1-C2-N4-C5 178°; C2-N4-C5-C6 64°; C7-C8-N9-O10 -118°, 11.84
- 3: C1-C2-N4-C5 13°; C2-N4-C5-C6 -144°; C7-C8-N9-O10 -118°, 14.65
- 4: C1-C2-N4-C5 1°; C2-N4-C5-C6 65°; C7-C8-N9-O10 -117°, 19.55

CC(=O)N[C@@H]1C=C[C@@H](c2ccc(C)cc2)C=C1:

- 1: C1-C2-N4-C5 173°; C2-N4-C5-C6 -88°; C7-C8-C9-C10 -119°, 0.00
- 2: C1-C2-N4-C5 13°; C2-N4-C5-C6 -146°; C7-C8-C9-C10 -118°, 12.19
- 3: C1-C2-N4-C5 13°; C2-N4-C5-C6 -144°; C7-C8-C9-C10 -130°, 12.41
- 4: C1-C2-N4-C5 12°; C2-N4-C5-C6 -145°; C7-C8-C9-C10 -130°, 12.52
- 5: C1-C2-N4-C5 -177°; C2-N4-C5-C6 62°; C7-C8-C9-C10 -118°, 15.55

CC(=O)N[C@@H]1C=C[C@H](c2ccccc2)C=C1:

- 1: C1-C2-N4-C5 174°; C2-N4-C5-C6 -84°; C7-C8-C9-C10 124°, 0.00
- 2: C1-C2-N4-C5 -178°; C2-N4-C5-C6 -145°; C7-C8-C9-C10 -68°, 0.07
- 3: C1-C2-N4-C5 176°; C2-N4-C5-C6 65°; C7-C8-C9-C10 118°, 8.05
- 4: C1-C2-N4-C5 -14°; C2-N4-C5-C6 -87°; C7-C8-C9-C10 -58°, 11.87

CC(=O)N[C@@H]1C=C[C@@H](c2ccccc2)C=C1:

- 1: C1-C2-N4-C5 174°; C2-N4-C5-C6 -88°; C7-C8-C9-C10 61°, 0.00
- 2: C1-C2-N4-C5 -14°; C2-N4-C5-C6 -89°; C7-C8-C9-C10 -117°, 12.29
- 3: C1-C2-N4-C5 180°; C2-N4-C5-C6 63°; C7-C8-C9-C10 -116°, 14.23
- 4: C1-C2-N4-C5 -5°; C2-N4-C5-C6 63°; C7-C8-C9-C10 -127°, 17.65

CC(=O)N[C@@H]1C=C[C@H](c2ccco2)C=C1:

- 1: C1-C2-N4-C5 -173°; C2-N4-C5-C6 -147°; C7-C8-C9-C10 119°, 0.00
- 2: C1-C2-N4-C5 175°; C2-N4-C5-C6 -91°; C7-C8-C9-C10 116°, 0.01
- 3: C1-C2-N4-C5 176°; C2-N4-C5-C6 -89°; C7-C8-C9-C10 -16°, 0.25
- 4: C1-C2-N4-C5 -175°; C2-N4-C5-C6 -150°; C7-C8-C9-C10 -109°, 0.44
- 5: C1-C2-N4-C5 -177°; C2-N4-C5-C6 63°; C7-C8-C9-C10 -64°, 12.09

CC(=O)N[C@@H]1C=C[C@@H](c2ccco2)C=C1:

- 1: C1-C2-N4-C5 -176°; C2-N4-C5-C6 -146°; C7-C8-C9-C10 105°, 0.00
- 2: C1-C2-N4-C5 -175°; C2-N4-C5-C6 -151°; C7-C8-C9-C10 104°, 0.10
- 3: C1-C2-N4-C5 174°; C2-N4-C5-C6 -87°; C7-C8-C9-C10 -117°, 1.77
- 4: C1-C2-N4-C5 172°; C2-N4-C5-C6 -85°; C7-C8-C9-C10 -118°, 1.91
- 5: C1-C2-N4-C5 -15°; C2-N4-C5-C6 -89°; C7-C8-C9-C10 -117°, 13.13